Bonds broken and formed, computed (isolated molecules, 298.15 K, bond dissociation enthalpies in kJ/mol, from a machine-learned potential, ±2 kJ/mol)

COC(=O)CCC(=O)O + OO → O + COC(=O)C(O)CC(=O)O; broken H-C in COC(=O)CCC(=O)O 402, O-O in OO 210; formed H-O in O 496, C-O in COC(=O)C(O)CC(=O)O 377; ΔH 612 - 873 = -261 kJ/mol

N#CCC1CCO1 + CCl → C + N#CCC1(Cl)CCO1; broken H-C in N#CCC1CCO1 398, C-Cl in CCl 350; formed H-C in C 438, C-Cl in N#CCC1(Cl)CCO1 350; ΔH 748 - 788 = -40 kJ/mol

O=C(O)N1CCN=N1 + OO → ON1CCN=N1 + O=C(O)O; broken N-C in O=C(O)N1CCN=N1 366, O-O in OO 210; formed N-O in ON1CCN=N1 237, C-O in O=C(O)O 465; ΔH 576 - 702 = -126 kJ/mol

O[SiH2]OCS + [H][H] → CO[SiH2]O + S; broken C-S in O[SiH2]OCS 308, H-H in [H][H] 435; formed C-H in CO[SiH2]O 406, S-H in S 380; ΔH 743 - 786 = -43 kJ/mol

C=CCC1CC1C=C + O → C=CO + C=CCC1CC1; broken C-C in C=CCC1CC1C=C 465, O-H in O 496; formed C-O in C=CO 459, C-H in C=CCC1CC1 455; ΔH 961 - 914 = 47 kJ/mol